Heats of reaction, calculated (gas phase, 298.15 K, machine-learned potential, ±0.5 kcal/mol):

reaction: type | ΔH (kcal/mol)
O=C(CO)OCCl + O ⇌ O=C(CO)OCO + Cl: exchange of chlorine for hydroxyl | -2.9
O=C(CO)OCCl + ClCl ⇌ O=C(CO)OC(Cl)Cl + Cl: chlorination of a saturated carbon | -24.7
O=C(CO)OCF + ClCl ⇌ O=C(OCF)C(O)Cl + Cl: chlorination of a saturated carbon | -29.3
O=C(CO)OCF + C ⇌ CC(=O)OCF + CO: exchange of groups with methane | 4.5
O=C(CO)OCS + C ⇌ CC(=O)OCS + CO: exchange of groups with methane | 4.8
O=C(CO)OCS ⇌ O=CC(=O)OCS + [H][H]: loss of hydrogen from the alcohol | 26.3
O=C(COC(F)(F)F)OCCO + C ⇌ CC(=O)OCCO + COC(F)(F)F: exchange of groups with methane | -1.0
O=C(COC(F)(F)F)OCCO + ClCl ⇌ O=C(COC(F)(F)F)OCC(O)Cl + Cl: chlorination of a saturated carbon | -32.2